Enthalpies of isomers (computed, isolated molecules, 298.15 K, from a machine-learned potential, ±0.013 eV):

**C13H26N4O3S**

isomer	enthalpy above the lowest of these (eV)
CC(=O)N[C@]1(S(N)(=O)=O)CC[C@@H]2N[C@H](C(C)(C)C)NC[C@H]21	0.000
CC(=O)N[C@]1(S(N)(=O)=O)CC[C@H]2N[C@@H](C(C)(C)C)NC[C@@H]21	0.003
CC(=O)N[C@]1(S(N)(=O)=O)CC[C@H]2N[C@@H](C(C)(C)C)NC[C@H]21	0.120
CC(=O)N[C@]1(S(N)(=O)=O)CC[C@H]2N[C@H](C(C)(C)C)NC[C@@H]21	0.201

**C13H17NO2**

isomer	enthalpy above the lowest of these (eV)
CC(=O)N[C@H]1CO[C@@H](Cc2ccccc2)C1	0.000
CC(=O)N[C@H]1CO[C@H](Cc2ccccc2)C1	0.136

**C7H15P**

isomer	enthalpy above the lowest of these (eV)
C[C@H]1CC[C@@H]1P(C)C	0.000
CP(C)C1(C)CCC1	0.045
CC(C)C[P@H]C1CC1	0.388